Calculated effects of one substituent (isolated molecules, 298.15 K, machine-learned potential, ±2 kJ/mol)

Bond dissociation enthalpy:

substituent: molecule | product | bond dissociation enthalpy (kJ/mol)
- aminomethyl: COP(OC)OCCN | [CH2]OP(OC)OCCN + [H] | 409
- methyl: CCOP(OC)OC | [CH2]OP(OC)OCC + [H] | 409
- dimethylamino: COP(OC)OCN(C)C | [CH2]OP(OC)OCN(C)C + [H] | 410
- formyl: COP(OC)OCC=O | [CH2]OP(OC)OCC=O + [H] | 412
- cyanomethyl: COP(OC)OCCC#N | [CH2]OP(OC)OCCC#N + [H] | 414

Deprotonation enthalpy:

substituent: molecule | product | deprotonation enthalpy (kJ/mol)
- methylsulfonyl: CS(=O)(=O)COC(=O)NC[N+](=O)[O-] | CS(=O)(=O)COC(=O)[N-]C[N+](=O)[O-] | 1377
- trifluoromethyl: O=C(NC[N+](=O)[O-])OCC(F)(F)F | O=C([N-]C[N+](=O)[O-])OCC(F)(F)F | 1404
- fluoro: O=C(NC[N+](=O)[O-])OCF | O=C([N-]C[N+](=O)[O-])OCF | 1411
- isopropyl: CC(C)COC(=O)NC[N+](=O)[O-] | CC(C)COC(=O)[N-]C[N+](=O)[O-] | 1439
- cyclopropyl: O=C(NC[N+](=O)[O-])OCC1CC1 | O=C([N-]C[N+](=O)[O-])OCC1CC1 | 1441

- carbamoyl: NC(=O)COC(=O)NCC(F)(F)F | NC(=O)COC(=O)[N-]CC(F)(F)F | 1411
- hydroxymethyl: O=C(NCC(F)(F)F)OCCO | O=C([N-]CC(F)(F)F)OCCO | 1425
- methoxy: COCOC(=O)NCC(F)(F)F | COCOC(=O)[N-]CC(F)(F)F | 1448
- dimethylamino: CN(C)COC(=O)NCC(F)(F)F | CN(C)COC(=O)[N-]CC(F)(F)F | 1454
- methyl: CCOC(=O)NCC(F)(F)F | CCOC(=O)[N-]CC(F)(F)F | 1460